# Calculated geometry of dimethyl sulfone (CS(C)(=O)=O), C2H6O2S (gas phase, Å, at the energy minimum)

11
CS(C)(=O)=O C2H6O2S
C 1.233 -0.670 -0.245
S 0.224 0.708 0.205
C -1.421 0.076 0.072
O 0.390 1.722 -0.792
O 0.473 1.006 1.585
H 1.007 -0.964 -1.266
H 1.065 -1.484 0.455
H 2.259 -0.318 -0.172
H -1.546 -0.752 0.764
H -2.074 0.900 0.349
H -1.609 -0.224 -0.954

Rotational constants (GHz): 4.662, 4.331, 4.217